Conformers, calculated (isolated molecules, atoms numbered as in the SMILES, hydrogens last, machine-learned potential, ±0.4 kJ/mol)

**CN(c1cccc(CCO)c1)c1nc(/C=N\O)nc2cnccc12**

conformer	shape	relative energy (kJ/mol)
1	C1-N2-C3-C4 -70°; C6-C7-C8-C9 -96°; C7-C8-C9-O10 63°; C8-C9-O10-H35 -62°; C1-N2-C12-N13 -5°; hydrogen bond O17-H···N18 1.75 Å	0.0
2	C1-N2-C3-C4 71°; C6-C7-C8-C9 99°; C7-C8-C9-O10 179°; C8-C9-O10-H35 -178°; C1-N2-C12-N13 5°; hydrogen bond O17-H···N18 1.74 Å	3.0
3	C1-N2-C3-C4 -108°; C6-C7-C8-C9 95°; C7-C8-C9-O10 66°; C8-C9-O10-H35 -177°; C1-N2-C12-N13 5°; hydrogen bond O17-H···N18 1.74 Å	3.4
4	C1-N2-C3-C4 102°; C6-C7-C8-C9 82°; C7-C8-C9-O10 60°; C8-C9-O10-H35 73°; C1-N2-C12-N13 -4°; hydrogen bond O17-H···N18 1.74 Å	5.2
5	C1-N2-C3-C4 71°; C6-C7-C8-C9 -80°; C7-C8-C9-O10 -63°; C8-C9-O10-H35 63°; C1-N2-C12-N13 5°; hydrogen bond O17-H···N13 1.74 Å	5.7

**CN(c1cccc(Cc2cnnc3[nH]ccc23)c1)c1nc[nH]n1**

conformer	shape	relative energy (kJ/mol)
1	C1-N2-C3-C4 26°; C6-C7-C8-C9 66°; C7-C8-C9-C10 -123°; C1-N2-C19-N20 -169°	0.0
2	C1-N2-C3-C4 -159°; C6-C7-C8-C9 132°; C7-C8-C9-C10 132°; C1-N2-C19-N20 7°	5.6
3	C1-N2-C3-C4 -16°; C6-C7-C8-C9 60°; C7-C8-C9-C10 -120°; C1-N2-C19-N20 -5°	6.7
4	C1-N2-C3-C4 23°; C6-C7-C8-C9 87°; C7-C8-C9-C10 73°; C1-N2-C19-N20 -174°	8.2

**CN(c1cccc(F)c1)[C@@H]1Cc2ncc(F)cc2[C@@H]1S(C)(=O)=O**

conformer	shape	relative energy (kJ/mol)
1	C1-N2-C3-C4 -4°; C1-N2-C10-C11 20°; C18-C19-S20-C21 171°	0.0
2	C1-N2-C3-C4 -9°; C1-N2-C10-C11 34°; C18-C19-S20-C21 -60°	8.4
3	C1-N2-C3-C4 -11°; C1-N2-C10-C11 37°; C18-C19-S20-C21 60°	9.8
4	C1-N2-C3-C4 171°; C1-N2-C10-C11 37°; C18-C19-S20-C21 59°	10.4
5	C1-N2-C3-C4 86°; C1-N2-C10-C11 -168°; C18-C19-S20-C21 -69°	11.8

**CN(c1cccc(F)c1)c1ncncc1S(N)(=O)=O**

conformer	shape	relative energy (kJ/mol)
1	C1-N2-C3-C4 79°; C1-N2-C10-N11 10°; C14-C15-S16-N17 105°; C15-S16-N17-H29 106°	0.0
2	C1-N2-C3-C4 99°; C1-N2-C10-N11 -10°; C14-C15-S16-N17 -102°; C15-S16-N17-H29 129°	0.7
3	C1-N2-C3-C4 104°; C1-N2-C10-N11 -11°; C14-C15-S16-N17 128°; C15-S16-N17-H29 -66°	7.3
4	C1-N2-C3-C4 -179°; C1-N2-C10-N11 92°; C14-C15-S16-N17 125°; C15-S16-N17-H29 60°	7.3
5	C1-N2-C3-C4 -7°; C1-N2-C10-N11 -91°; C14-C15-S16-N17 -125°; C15-S16-N17-H29 72°	7.6

**CN(c1cccc(NN)c1)[C@@]1(C)NCCS1**

conformer	shape	relative energy (kJ/mol)
1	C1-N2-C3-C4 -125°; C6-C7-N8-N9 157°; C7-N8-N9-H24 85°; C1-N2-C11-C12 179°	0.0
2	C1-N2-C3-C4 57°; C6-C7-N8-N9 159°; C7-N8-N9-H24 -34°; C1-N2-C11-C12 -178°	0.1
3	C1-N2-C3-C4 55°; C6-C7-N8-N9 -25°; C7-N8-N9-H24 84°; C1-N2-C11-C12 -179°	0.2
4	C1-N2-C3-C4 -120°; C6-C7-N8-N9 -155°; C7-N8-N9-H24 -147°; C1-N2-C11-C12 -179°	5.5
5	C1-N2-C3-C4 49°; C6-C7-N8-N9 158°; C7-N8-N9-H24 -33°; C1-N2-C11-C12 -175°	7.3

**CN(c1cccc(Nc2ccccc2)n1)[C@@H]1CCC[C@@H]1CO**

conformer	shape	relative energy (kJ/mol)
1	C1-N2-C3-C4 -2°; C6-C7-N8-C9 3°; C7-N8-C9-C10 133°; C1-N2-C16-C17 27°; C19-C20-C21-O22 175°; hydrogen bond O22-H···N15 1.86 Å	0.0
2	C1-N2-C3-C4 -10°; C6-C7-N8-C9 -162°; C7-N8-C9-C10 -59°; C1-N2-C16-C17 45°; C19-C20-C21-O22 171°; hydrogen bond O22-H···N15 2.03 Å	7.8
3	C1-N2-C3-C4 175°; C6-C7-N8-C9 -13°; C7-N8-C9-C10 -34°; C1-N2-C16-C17 27°; C19-C20-C21-O22 169°	23.4
4	C1-N2-C3-C4 -163°; C6-C7-N8-C9 12°; C7-N8-C9-C10 34°; C1-N2-C16-C17 61°; C19-C20-C21-O22 -175°	24.0
5	C1-N2-C3-C4 9°; C6-C7-N8-C9 -5°; C7-N8-C9-C10 142°; C1-N2-C16-C17 -140°; C19-C20-C21-O22 75°	30.4